## Calculated conformers (isolated molecules, atoms numbered as in the SMILES, hydrogens last, ±0.1 kcal/mol)

### C1CC[C@@H]2CCN[C@@H]3CCCC[C@@H]3[C@@H]2SC1

conformer: shape | ΔE (kcal/mol)
1: N7 on C8 equatorial; C14 on C13 axial | 0.00
2: differs in other angles | 4.86
3: differs in other angles | 5.69
4: differs in other angles | 6.65
5: differs in other angles | 8.00

### C1CC[C@@H]2CCN[C@@H]3CCCC[C@@H]3[C@H]2SC1

1: N7 on C8 axial; C14 on C13 equatorial | 0.00
2: differs in other angles | 5.53
3: differs in other angles | 6.48